Heats of reaction (computed, isolated molecules, 298.15 K, from a machine-learned potential, ±0.6 kcal/mol)

| reaction | type | heat of reaction (kcal/mol) |
| --- | --- | --- |
| C[Si](C)(C)C(=N)CS + ClCl → C[Si](C)(C)C(=N)C(S)Cl + Cl | chlorination of a saturated carbon | -27.0 |